Computed positions (Å), relaxed positions (Å), forces (eV/Å, ±0.009) and work on the way back, half of force times distance (eV), distorted molecules. Atoms in the order of the SMILES, hydrogens last

N=C(CCF)OCB(O)O

19
positions, relaxed positions, forces, work
N -1.951 0.819 0.625 -1.951 0.819 0.625 -0.064 0.143 -0.144 0.000
C -0.913 0.110 0.773 -0.913 0.110 0.773 -0.494 -0.303 0.710 0.000
C -0.752 -1.034 1.783 -0.686 -1.031 1.726 4.886 0.385 -3.791 0.270
C -0.548 -2.356 1.012 -0.548 -2.356 1.012 -0.587 0.303 0.729 0.000
F -1.745 -2.671 0.389 -1.745 -2.671 0.389 -0.026 -0.130 -0.132 0.000
O 0.189 0.318 0.022 0.189 0.318 0.022 -0.052 -0.272 0.283 0.000
C 0.095 1.356 -0.975 0.095 1.356 -0.975 -0.035 -0.002 0.008 0.000
B 1.497 1.455 -1.691 1.497 1.455 -1.691 0.027 0.010 -0.015 0.000
O 2.551 0.688 -1.303 2.551 0.688 -1.303 -0.018 0.016 -0.009 0.000
O 1.638 2.339 -2.712 1.638 2.339 -2.712 -0.014 -0.018 0.027 0.000
H -2.676 0.509 1.263 -2.676 0.509 1.263 0.026 0.023 -0.025 0.000
H 0.234 -0.845 2.283 0.234 -0.845 2.283 -0.920 -0.138 -0.025 0.000
H -1.510 -1.084 2.434 -1.510 -1.084 2.434 -2.747 -0.176 2.315 0.000
H -0.322 -3.155 1.716 -0.322 -3.155 1.716 0.013 -0.074 -0.055 0.000
H 0.223 -2.313 0.244 0.223 -2.313 0.244 -0.001 0.248 0.121 0.000
H -0.188 2.294 -0.494 -0.188 2.294 -0.494 -0.002 -0.005 -0.005 0.000
H -0.711 1.118 -1.669 -0.711 1.118 -1.669 -0.001 0.003 0.007 0.000
H 2.297 0.120 -0.572 2.297 0.120 -0.572 0.004 -0.015 0.009 0.000
H 2.526 2.330 -3.074 2.526 2.330 -3.074 0.007 0.002 -0.008 0.000

Sum of the work: 0.270 eV. Energy above the relaxed shape: 0.255 eV

O=C(O)CCOC(=O)/C=C\[SiH3]

21
positions, relaxed positions, forces, work
O 3.809 1.409 0.411 3.859 1.401 0.355 1.001 0.725 -0.718 0.042
C 3.234 1.380 -0.640 3.146 1.343 -0.613 -3.860 -2.037 0.547 0.215
O 3.370 2.107 -1.747 3.350 2.085 -1.717 0.069 -0.490 0.247 0.008
C 1.951 0.436 -0.811 1.946 0.454 -0.754 -0.877 4.168 2.941 0.124
C 1.682 -0.282 0.460 1.710 -0.339 0.514 2.467 -2.379 3.497 0.197
O 0.668 -1.328 0.355 0.644 -1.285 0.322 -0.953 1.279 -0.214 0.042
C -0.607 -0.800 0.384 -0.594 -0.780 0.396 1.247 -4.247 -0.881 -0.040
O -0.816 0.337 0.508 -0.839 0.390 0.595 -0.950 3.958 0.524 0.139
C -1.660 -1.839 0.164 -1.627 -1.817 0.206 -0.677 1.206 1.501 0.034
C -2.973 -1.461 0.340 -2.923 -1.481 0.245 5.119 1.478 -0.823 0.152
Si -3.572 0.251 0.464 -3.600 0.249 0.531 -1.241 1.379 1.751 0.075
H 4.150 2.616 -1.611 4.136 2.619 -1.546 1.159 1.046 -0.081 -0.009
H 1.003 1.031 -0.999 1.081 1.071 -0.992 1.447 -0.352 -0.360 0.048
H 2.126 -0.230 -1.524 2.110 -0.214 -1.601 0.597 -2.623 -3.340 0.103
H 2.609 -0.956 0.799 2.577 -0.938 0.769 -1.744 1.669 -0.891 0.056
H 1.493 0.375 1.375 1.466 0.318 1.344 -0.038 -0.722 -1.538 0.045
H -1.253 -2.833 0.106 -1.282 -2.829 0.042 -0.420 -0.393 -0.404 0.018
H -3.630 -2.138 0.055 -3.637 -2.285 0.100 -3.188 -3.351 -0.656 0.243
H -3.246 1.244 -0.581 -3.210 1.177 -0.542 0.104 -0.286 0.010 0.012
H -3.260 0.760 1.864 -3.244 0.767 1.860 0.026 -0.072 -0.789 0.002
H -5.093 0.113 0.537 -5.071 0.093 0.482 0.713 0.043 -0.323 0.016

Sum of the work: 1.521 eV. Energy above the relaxed shape: 1.546 eV

FC(F)(F)c1cccc2ccccc12

21
positions, relaxed positions, forces, work
F -2.049 1.838 -1.537 -2.049 1.838 -1.537 0.015 -0.025 -0.011 0.000
C -2.130 0.500 -1.485 -2.130 0.500 -1.485 -0.077 0.049 0.035 0.000
F -2.573 0.094 -2.677 -2.573 0.094 -2.677 0.015 -0.001 0.009 0.000
F -3.091 0.208 -0.595 -3.091 0.208 -0.595 0.022 -0.015 -0.023 0.000
C -0.816 -0.129 -1.120 -0.816 -0.129 -1.120 -0.115 0.100 0.028 0.000
C -0.226 -0.996 -2.003 -0.226 -0.996 -2.003 -0.027 0.057 0.049 0.000
C 1.011 -1.601 -1.699 1.011 -1.601 -1.699 0.041 -0.015 0.039 0.000
C 1.631 -1.325 -0.512 1.631 -1.325 -0.512 0.065 -0.019 0.036 0.000
C 1.048 -0.432 0.422 1.048 -0.432 0.422 0.259 -0.300 -0.260 0.000
C 1.697 -0.142 1.647 1.697 -0.142 1.647 0.019 -0.008 0.005 0.000
C 1.140 0.728 2.545 1.140 0.728 2.545 0.308 0.042 0.394 0.000
C -0.094 1.344 2.253 -0.094 1.344 2.253 1.804 -0.073 1.885 0.000
C -0.656 1.033 1.098 -0.750 1.081 1.078 -5.940 2.766 -1.769 0.363
C -0.195 0.185 0.127 -0.195 0.185 0.127 1.477 -1.338 -0.705 0.000
H -0.712 -1.215 -2.941 -0.712 -1.215 -2.941 -0.011 0.007 0.009 0.000
H 1.461 -2.279 -2.409 1.461 -2.279 -2.409 -0.005 -0.005 -0.005 0.000
H 2.581 -1.783 -0.267 2.581 -1.783 -0.267 -0.004 -0.006 -0.015 0.000
H 2.645 -0.621 1.856 2.645 -0.621 1.856 -0.020 0.007 -0.004 0.000
H 1.644 0.947 3.476 1.644 0.947 3.476 0.049 -0.036 -0.001 0.000
H -0.530 2.032 2.964 -0.530 2.032 2.964 -0.111 -0.034 -0.177 0.000
H -1.692 1.564 0.876 -1.692 1.564 0.876 2.238 -1.153 0.479 0.000

Sum of the work: 0.363 eV. Energy above the relaxed shape: 0.380 eV

C=CO[C@H](C#N)/C=C/OC

19
positions, relaxed positions, forces, work
C 0.534 -3.195 -0.937 0.565 -3.288 -0.983 1.664 -5.579 -1.841 0.328
C 0.497 -2.205 -1.756 0.497 -2.205 -1.756 -0.378 2.492 -0.805 0.000
O 0.152 -0.937 -1.394 0.152 -0.937 -1.394 -0.085 0.639 -0.208 0.000
C -0.127 -0.722 -0.021 -0.127 -0.722 -0.021 0.029 0.023 -0.107 0.000
C -1.407 -1.368 0.349 -1.407 -1.368 0.349 -0.077 -0.026 0.029 0.000
N -2.415 -1.844 0.657 -2.415 -1.844 0.657 0.057 0.027 -0.019 0.000
C -0.196 0.747 0.227 -0.196 0.747 0.227 -0.028 -0.024 -0.011 0.000
C 0.684 1.322 1.051 0.684 1.322 1.051 0.017 -0.009 0.012 0.000
O 0.760 2.617 1.393 0.760 2.617 1.393 0.004 0.031 0.007 0.000
C -0.210 3.471 0.806 -0.210 3.471 0.806 -0.009 0.003 0.036 0.000
H 0.311 -3.302 0.065 0.311 -3.302 0.065 -0.495 0.346 1.710 0.000
H 0.866 -4.216 -1.438 0.866 -4.216 -1.438 -0.730 2.222 1.152 0.000
H 0.725 -2.234 -2.810 0.725 -2.234 -2.810 0.024 -0.155 0.073 0.000
H 0.662 -1.171 0.590 0.662 -1.171 0.590 -0.001 0.009 0.011 0.000
H -0.978 1.292 -0.279 -0.978 1.292 -0.279 0.000 0.005 -0.002 0.000
H 1.455 0.746 1.545 1.455 0.746 1.545 -0.004 0.006 -0.004 0.000
H -0.015 4.463 1.196 -0.015 4.463 1.196 0.002 -0.013 -0.008 0.000
H -1.217 3.154 1.083 -1.217 3.154 1.083 0.010 0.005 0.000 0.000
H -0.114 3.471 -0.280 -0.114 3.471 -0.280 0.003 -0.001 -0.023 0.000

Sum of the work: 0.328 eV. Energy above the relaxed shape: 0.344 eV

CP(C)C(=S)Cc1ccc(F)cc1

25
positions, relaxed positions, forces, work
C -1.486 1.471 -3.010 -1.486 1.471 -3.010 0.060 -0.042 -0.010 0.000
P -0.903 1.021 -1.337 -0.903 1.021 -1.337 0.016 -0.090 0.123 0.000
C -2.356 0.086 -0.704 -2.356 0.086 -0.704 0.002 0.019 -0.013 0.000
C 0.258 -0.336 -1.697 0.258 -0.336 -1.697 0.510 -0.753 0.119 0.000
S 1.164 -0.359 -3.052 1.164 -0.359 -3.052 0.011 0.126 -0.162 0.000
C 0.511 -1.426 -0.634 0.451 -1.368 -0.607 -4.178 3.558 1.928 0.255
C 0.875 -0.755 0.708 0.875 -0.755 0.708 0.331 -0.557 -0.571 0.000
C 0.171 -1.012 1.881 0.171 -1.012 1.881 -0.054 -0.044 -0.076 0.000
C 0.569 -0.458 3.095 0.569 -0.458 3.095 -0.014 0.069 -0.036 0.000
C 1.682 0.359 3.109 1.682 0.359 3.109 0.004 -0.011 -0.020 0.000
F 2.073 0.906 4.272 2.073 0.906 4.272 0.005 -0.008 0.005 0.000
C 2.411 0.634 1.964 2.411 0.634 1.964 -0.025 0.036 0.026 0.000
C 1.999 0.070 0.765 1.999 0.070 0.765 0.004 0.040 0.040 0.000
H -2.304 2.182 -2.900 -2.304 2.182 -2.900 -0.007 0.002 0.017 0.000
H -1.824 0.601 -3.572 -1.824 0.601 -3.572 -0.003 -0.001 -0.007 0.000
H -0.677 1.951 -3.555 -0.677 1.951 -3.555 -0.021 -0.006 0.005 0.000
H -2.148 -0.291 0.295 -2.148 -0.291 0.295 -0.001 -0.007 0.012 0.000
H -3.192 0.781 -0.630 -3.192 0.781 -0.630 0.009 -0.012 -0.002 0.000
H -2.637 -0.738 -1.360 -2.637 -0.738 -1.360 -0.008 0.004 0.003 0.000
H 1.196 -2.086 -0.952 1.196 -2.086 -0.952 2.436 -2.293 -1.151 0.000
H -0.488 -1.908 -0.463 -0.488 -1.908 -0.463 0.893 0.007 -0.227 0.000
H -0.697 -1.658 1.855 -0.697 -1.658 1.855 0.018 -0.028 0.003 0.000
H 0.032 -0.650 4.012 0.032 -0.650 4.012 -0.008 -0.003 -0.002 0.000
H 3.275 1.278 2.022 3.275 1.278 2.022 0.010 0.005 0.001 0.000
H 2.554 0.280 -0.140 2.554 0.280 -0.140 0.011 -0.014 -0.004 0.000

Sum of the work: 0.255 eV. Energy above the relaxed shape: 0.238 eV